## Electron affinities of radicals (calculated, isolated molecules, 298.15 K, machine-learned potential, ±0.5 kcal/mol)

| radical | anion | electron affinity (kcal/mol) |
| --- | --- | --- |
| C=Cc1cc(N[NH])c(C=Nc2cccc(N(C)C)c2)c(Br)c1C | C=Cc1cc(N[NH-])c(C=Nc2cccc(N(C)C)c2)c(Br)c1C | 33.5 |
| [O-][O+]=C[C]1CCC1 | [O-][O+]=C[C-]1CCC1 | 36.6 |
| C=Cc1cc([N]N)c(C=Nc2cccc(N(C)C)c2)c(Br)c1C | C=Cc1cc([N-]N)c(C=Nc2cccc(N(C)C)c2)c(Br)c1C | 40.5 |
| C#CCC(C)(C)S([CH2])(=O)=O | C#CCC(C)(C)S([CH2-])(=O)=O | 56.7 |
| [C]#CCC(C)(C)S(C)(=O)=O | [C-]#CCC(C)(C)S(C)(=O)=O | 80.9 |
| CC(C)(C)c1ccc(C([O])=O)nn1 | CC(C)(C)c1ccc(C(=O)[O-])nn1 | 86.7 |